A distorted molecule: computed positions (Å) and forces (eV/Å, ±0.009); atoms in the order of the SMILES, hydrogens last

Cc1ccccc1 (toluene):

Energy above the relaxed shape: 0.37 eV

atom,x (Å),y (Å),z (Å),Fx (eV/Å),Fy (eV/Å),Fz (eV/Å)
C1,-2.02,-0.50,-0.78,1.46,-3.57,4.70
C2,-0.65,-0.17,-0.27,0.05,-0.08,0.10
C3,0.15,-1.14,0.34,0.01,0.04,0.00
C4,1.40,-0.82,0.85,-0.01,-0.03,0.00
C5,1.89,0.48,0.75,-0.02,0.04,-0.01
C6,1.11,1.45,0.14,0.03,-0.03,0.01
C7,-0.15,1.13,-0.37,-0.02,0.00,-0.02
H8,-2.07,-1.54,-1.10,0.03,-0.03,0.09
H9,-2.25,0.05,-1.52,-1.56,3.73,-4.95
H10,-2.77,-0.36,-0.01,0.03,-0.07,0.08
H11,-0.22,-2.15,0.42,-0.01,-0.02,0.00
H12,2.00,-1.59,1.31,0.01,0.00,0.00
H13,2.87,0.72,1.13,0.00,0.00,0.00
H14,1.48,2.47,0.05,0.00,0.00,-0.01
H15,-0.74,1.90,-0.84,0.00,0.00,0.01